**Conformers of CC#CC[C@H](O)Br, computed (gas phase, atoms numbered as in the SMILES, hydrogens last, ±0.1 kcal/mol)**

| conformer | shape | relative energy (kcal/mol) |
| --- | --- | --- |
| 1 | C3-C4-C5-O6 52°; C4-C5-O6-H14 -47° | 0.00 |
| 2 | C3-C4-C5-O6 -174°; C4-C5-O6-H14 -180° | 1.43 |
| 3 | C3-C4-C5-O6 -173°; C4-C5-O6-H14 -179° | 1.45 |
| 4 | C3-C4-C5-O6 -69°; C4-C5-O6-H14 173° | 1.64 |
| 5 | C3-C4-C5-O6 -58°; C4-C5-O6-H14 40° | 3.37 |